# Vibrations of CO/C=C\C=C=O, C5H6O2 (calculated, isolated molecules, harmonic)

Harmonic vibrations (cm^-1): 41, 92, 106, 182, 236, 369, 469, 508, 582, 585, 718, 803, 887, 951, 1005, 1131, 1170, 1185, 1207, 1284, 1400, 1440, 1487, 1505, 1514, 1703, 2172, 3024, 3093, 3160, 3184, 3210, 3233
Zero-point energy: 2.705 eV
Entropy at 298.15 K (vibrations below 60 cm^-1 counted as 60): 365.9 J/(mol K)
Rotational constants (GHz): 4.092, 2.100, 1.406